# Calculated electron affinities of radicals (gas phase, 298.15 K, ±0.5 kcal/mol)

radical: anion; electron affinity (kcal/mol)
CC(C)(C)c1cncc([O])c1: CC(C)(C)c1cncc([O-])c1; 57.8
[NH]c1nc(=O)[nH]cc1[SiH3]: [NH-]c1nc(=O)[nH]cc1[SiH3]; 76.4
NC1=NC(=O)[N]C=C1[SiH3]: Nc1nc(=O)[n-]cc1[SiH3]; 79.0